# Effects of one substituent (computed, gas phase, 298.15 K, machine-learned potential, ±0.5 kcal/mol)

## Bond dissociation enthalpy

| substituent | molecule | product | bond dissociation enthalpy (kcal/mol) |
| --- | --- | --- | --- |
| methylsulfonyl | CC(CCCc1ccccc1)S(C)(=O)=O | CC([CH]CCc1ccccc1)S(C)(=O)=O + [H] | 95.1 |
| tert-butyl | CC(CCCc1ccccc1)C(C)(C)C | CC([CH]CCc1ccccc1)C(C)(C)C + [H] | 96.6 |
| methylthio | CSC(C)CCCc1ccccc1 | CSC(C)[CH]CCc1ccccc1 + [H] | 96.8 |
| mercapto | CC(S)CCCc1ccccc1 | CC(S)[CH]CCc1ccccc1 + [H] | 96.9 |
| formyl | CC(C=O)CCCc1ccccc1 | CC([CH]CCc1ccccc1)C=O + [H] | 97.7 |
| chloro | CC(Cl)CCCc1ccccc1 | CC(Cl)[CH]CCc1ccccc1 + [H] | 98.0 |
| aminomethyl | CC(CN)CCCc1ccccc1 | CC([CH]CCc1ccccc1)CN + [H] | 98.1 |
| dimethylamino | CC(CCCc1ccccc1)N(C)C | CC([CH]CCc1ccccc1)N(C)C + [H] | 98.2 |
| hydroxy | CC(O)CCCc1ccccc1 | CC(O)[CH]CCc1ccccc1 + [H] | 98.2 |
| cyclopropyl | CC(CCCc1ccccc1)C1CC1 | CC([CH]CCc1ccccc1)C1CC1 + [H] | 98.3 |
| trifluoromethyl | CC(CCCc1ccccc1)C(F)(F)F | CC([CH]CCc1ccccc1)C(F)(F)F + [H] | 98.4 |
| benzyl | CC(CCCc1ccccc1)Cc1ccccc1 | CC([CH]CCc1ccccc1)Cc1ccccc1 + [H] | 98.4 |
| isopropyl | CC(C)C(C)CCCc1ccccc1 | CC(C)C(C)[CH]CCc1ccccc1 + [H] | 98.4 |
| nitrooxy | CC(CCCc1ccccc1)O[N+](=O)[O-] | CC([CH]CCc1ccccc1)O[N+](=O)[O-] + [H] | 99.1 |
| methyl | CC(C)CCCc1ccccc1 | CC(C)[CH]CCc1ccccc1 + [H] | 99.2 |
| nitro | CC(CCCc1ccccc1)[N+](=O)[O-] | CC([CH]CCc1ccccc1)[N+](=O)[O-] + [H] | 99.2 |
| methylsulfonyloxy | CC(CCCc1ccccc1)OS(C)(=O)=O | CC([CH]CCc1ccccc1)OS(C)(=O)=O + [H] | 99.2 |
| cyano | CC(C#N)CCCc1ccccc1 | CC(C#N)[CH]CCc1ccccc1 + [H] | 99.4 |
| phosphonooxy | CC(CCCc1ccccc1)OP(=O)(O)O | CC([CH]CCc1ccccc1)OP(=O)(O)O + [H] | 99.4 |
| fluoro | CC(F)CCCc1ccccc1 | CC(F)[CH]CCc1ccccc1 + [H] | 99.8 |

## Deprotonation enthalpy

| substituent | molecule | product | deprotonation enthalpy (kcal/mol) |
| --- | --- | --- | --- |
| carboxy | N#CCC(O)CC(=O)O | N#C[CH-]C(O)CC(=O)O | 353.0 |
| methylsulfonyl | CS(=O)(=O)CC(O)CC#N | CS(=O)(=O)CC(O)[CH-]C#N | 353.1 |
| hydroxymethyl | N#CCC(O)CCO | N#C[CH-]C(O)CCO | 358.4 |
| formyl | N#CCC(O)CC=O | N#C[CH-]C(O)CC=O | 358.8 |
| acetamido | CC(=O)NCC(O)CC#N | CC(=O)NCC(O)[CH-]C#N | 358.9 |
| acetoxy | CC(=O)OCC(O)CC#N | CC(=O)OCC(O)[CH-]C#N | 359.9 |
| benzyl | N#CCC(O)CCc1ccccc1 | N#C[CH-]C(O)CCc1ccccc1 | 360.7 |
| acetyl | CC(=O)CC(O)CC#N | CC(=O)CC(O)[CH-]C#N | 360.8 |
| fluoro | N#CCC(O)CF | N#C[CH-]C(O)CF | 361.3 |
| methoxycarbonyl | COC(=O)CC(O)CC#N | COC(=O)CC(O)[CH-]C#N | 361.8 |
| phenyl | N#CCC(O)Cc1ccccc1 | N#C[CH-]C(O)Cc1ccccc1 | 362.6 |
| vinyl | C=CCC(O)CC#N | C=CCC(O)[CH-]C#N | 362.9 |
| tert-butyl | CC(C)(C)CC(O)CC#N | CC(C)(C)CC(O)[CH-]C#N | 362.9 |
| isopropyl | CC(C)CC(O)CC#N | CC(C)CC(O)[CH-]C#N | 363.3 |
| cyclopropyl | N#CCC(O)CC1CC1 | N#C[CH-]C(O)CC1CC1 | 363.5 |
| ethyl | CCCC(O)CC#N | CCCC(O)[CH-]C#N | 364.0 |
| methyl | CCC(O)CC#N | CCC(O)[CH-]C#N | 364.2 |
| H | CC(O)CC#N | CC(O)[CH-]C#N | 364.7 |
| aminomethyl | N#CCC(O)CCN | N#C[CH-]C(O)CCN | 365.5 |
| methylthio | CSCC(O)CC#N | CSCC(O)[CH-]C#N | 365.7 |